## Proton affinities, calculated (isolated molecules, 298.15 K, from a machine-learned potential, ±0.019 eV)

### NCO[N+](=O)[O-]

| ion formed | atom | proton affinity (eV) |
| --- | --- | --- |
| [NH3+]CO[N+](=O)[O-] | N | 8.609 |

### O=[N+]([O-])OCB(O)O

| ion formed | atom | proton affinity (eV) |
| --- | --- | --- |
| O=[N+]([O-])OCB(O)[OH2+] | O | 7.512 |

### O=[N+]([O-])OCCO

| ion formed | atom | proton affinity (eV) |
| --- | --- | --- |
| O=[N+]([O-])OCC[OH2+] | O | 8.030 |

### O=[N+]([O-])OCO

| ion formed | atom | proton affinity (eV) |
| --- | --- | --- |
| O=[N+]([O-])OC[OH2+] | O | 7.393 |

### O=[N+]([O-])OCOc1ccccc1

| ion formed | atom | proton affinity (eV) |
| --- | --- | --- |
| O=[N+]([O-])OC[OH+]c1ccccc1 | O | 7.877 |